**Isomers of C4H5FN2O, calculated (gas phase, 298.15 K, from a machine-learned potential, ±0.18 kcal/mol)**

isomer: relative enthalpy (kcal/mol)
- N#CC/C(CF)=N\O: 0.0
- N#CC/C(CF)=N/O: 0.4